## Reaction energies, calculated (isolated molecules, 298.15 K, ±0.6 kcal/mol)

reaction	type	ΔH (kcal/mol)	Gibbs energy of reaction (kcal/mol)	log10 K
CCOc1cnc[nH]1 + nitric acid, O[N+](=O)[O-] → CCOc1[nH]cnc1[N+](=O)[O-] + water, O	nitration of the aromatic ring with nitric acid	-26.7	-25.2	18.5
CCOc1cnc[nH]1 + nitric acid, O[N+](=O)[O-] → CCOc1cnc([N+](=O)[O-])[nH]1 + water, O	nitration of the aromatic ring with nitric acid	-28.1	-26.6	19.5
CCOc1cnc[nH]1 + chlorine, ClCl → CCOc1[nH]cnc1Cl + hydrogen chloride, Cl	chlorination of the aromatic ring	-25.8	-25.1	18.4
CCOc1cnc[nH]1 + chlorine, ClCl → ClCCOc1cnc[nH]1 + hydrogen chloride, Cl	chlorination of a saturated carbon	-26.3	-26.0	19.1
CCOc1cncnc1 + chlorine, ClCl → ClCCOc1cncnc1 + hydrogen chloride, Cl	chlorination of a saturated carbon	-26.3	-25.9	19.0
CCOc1cncnc1 + nitric acid, O[N+](=O)[O-] → CCOc1cncnc1[N+](=O)[O-] + water, O	nitration of the aromatic ring with nitric acid	-23.7	-22.7	16.7
CCOc1cncnc1 + chlorine, ClCl → CC(Cl)Oc1cncnc1 + hydrogen chloride, Cl	chlorination of a saturated carbon	-31.7	-30.8	22.6
CCOc1cncnc1 + methane, C → ethane, CC + COc1cncnc1	exchange of groups with methane	6.1	5.3	-3.9
CCOc1cncnn1 + chlorine, ClCl → ClCCOc1cncnn1 + hydrogen chloride, Cl	chlorination of a saturated carbon	-26.4	-25.6	18.7
CCOc1cncnn1 + chlorine, ClCl → CCOc1cnc(Cl)nn1 + hydrogen chloride, Cl	chlorination of the aromatic ring	-27.7	-27.1	19.9
CCOc1cncnn1 + nitric acid, O[N+](=O)[O-] → CCOc1nncnc1[N+](=O)[O-] + water, O	nitration of the aromatic ring with nitric acid	-21.6	-20.7	15.2
CCOc1cncnn1 + nitric acid, O[N+](=O)[O-] → CCOc1cnc([N+](=O)[O-])nn1 + water, O	nitration of the aromatic ring with nitric acid	-21.9	-20.6	15.1
CCOc1cncs1 + chlorine, ClCl → ClCCOc1cncs1 + hydrogen chloride, Cl	chlorination of a saturated carbon	-26.2	-25.8	18.9
CCOc1cncs1 + nitric acid, O[N+](=O)[O-] → CCOc1cnc([N+](=O)[O-])s1 + water, O	nitration of the aromatic ring with nitric acid	-25.4	-24.1	17.6
CCOc1cncs1 + nitric acid, O[N+](=O)[O-] → CCOc1scnc1[N+](=O)[O-] + water, O	nitration of the aromatic ring with nitric acid	-24.2	-23.0	16.9
CCOc1cncs1 + chlorine, ClCl → CCOc1scnc1Cl + hydrogen chloride, Cl	chlorination of the aromatic ring	-26.4	-26.3	19.3
CCOc1cnnnc1 + methane, C → ethane, CC + COc1cnnnc1	exchange of groups with methane	6.2	5.5	-4.0
CCOc1cnnnc1 + chlorine, ClCl → CC(Cl)Oc1cnnnc1 + hydrogen chloride, Cl	chlorination of a saturated carbon	-30.8	-29.9	21.9
CCOc1cnnnc1 + chlorine, ClCl → ClCCOc1cnnnc1 + hydrogen chloride, Cl	chlorination of a saturated carbon	-25.7	-25.3	18.6
CCOc1cnnnc1 + chlorine, ClCl → CCOc1cnnnc1Cl + hydrogen chloride, Cl	chlorination of the aromatic ring	-28.2	-27.6	20.3
CCOc1cnoc1 + chlorine, ClCl → CCOc1conc1Cl + hydrogen chloride, Cl	chlorination of the aromatic ring	-25.8	-25.4	18.6
CCOc1cnoc1 + methane, C → ethane, CC + COc1cnoc1	exchange of groups with methane	6.1	5.4	-4.0
CCOc1cnoc1 + nitric acid, O[N+](=O)[O-] → CCOc1conc1[N+](=O)[O-] + water, O	nitration of the aromatic ring with nitric acid	-19.2	-17.8	13.1
CCOc1cnoc1 + chlorine, ClCl → CCOc1cnoc1Cl + hydrogen chloride, Cl	chlorination of the aromatic ring	-24.2	-24.0	17.6
CCOc1cnon1 + chlorine, ClCl → CC(Cl)Oc1cnon1 + hydrogen chloride, Cl	chlorination of a saturated carbon	-29.9	-29.1	21.4
CCOc1cnon1 + nitric acid, O[N+](=O)[O-] → CCOc1nonc1[N+](=O)[O-] + water, O	nitration of the aromatic ring with nitric acid	-16.6	-15.3	11.2
CCOc1cnon1 + chlorine, ClCl → ClCCOc1cnon1 + hydrogen chloride, Cl	chlorination of a saturated carbon	-26.0	-25.4	18.6
CCOc1cnon1 + chlorine, ClCl → CCOc1nonc1Cl + hydrogen chloride, Cl	chlorination of the aromatic ring	-24.2	-23.9	17.5
CCOc1cnsn1 + chlorine, ClCl → ClCCOc1cnsn1 + hydrogen chloride, Cl	chlorination of a saturated carbon	-26.3	-25.8	18.9
CCOc1cnsn1 + chlorine, ClCl → CCOc1nsnc1Cl + hydrogen chloride, Cl	chlorination of the aromatic ring	-27.2	-26.7	19.6
CCOc1cnsn1 + methane, C → ethane, CC + COc1cnsn1	exchange of groups with methane	5.9	5.2	-3.8
CCOc1cnsn1 + nitric acid, O[N+](=O)[O-] → CCOc1nsnc1[N+](=O)[O-] + water, O	nitration of the aromatic ring with nitric acid	-20.7	-19.4	14.3